## Enthalpies of homolysis (computed, isolated molecules, 298.15 K, machine-learned potential, ±1.8 kJ/mol)

### C=CC=NC=O

bond	radicals formed	enthalpy of homolysis (kJ/mol)
C-C	[CH]=C (vinyl radical) + [CH]=NC=O	445.1
C-N	C=CC=[N] + [CH]=O (formyl radical)	323.2
C-H	[CH]=CC=NC=O + [H] (hydrogen atom)	471.6
C-H	C=[C]C=NC=O + [H] (hydrogen atom)	443.4
C-H	C=C[C]=NC=O + [H] (hydrogen atom)	418.7
C-H	C=CC=N[C]=O + [H] (hydrogen atom)	287.5

### C=CC=NCC

bond	radicals formed	enthalpy of homolysis (kJ/mol)
C-C	[CH]=C (vinyl radical) + [CH]=NCC	434.6
C-N	C=CC=[N] + [CH2]C (ethyl radical)	320.2
C-C	[CH2]N=CC=C + [CH3] (methyl radical)	305.5
C-H	[CH]=CC=NCC + [H] (hydrogen atom)	467.5
C-H	C=[C]C=NCC + [H] (hydrogen atom)	443.0
C-H	C=C[C]=NCC + [H] (hydrogen atom)	404.6
C-H	C=CC=N[CH]C + [H] (hydrogen atom)	332.5
C-H	[CH2]CN=CC=C + [H] (hydrogen atom)	427.7

### C=CC=NCC=C

bond	radicals formed	enthalpy of homolysis (kJ/mol)
C-C	[CH]=C (vinyl radical) + [CH]=NCC=C	435.8
C-N	C=CC=[N] + [CH2]C=C (allyl radical)	257.5
C-C	[CH2]N=CC=C + [CH]=C (vinyl radical)	346.5
C-H	[CH]=CC=NCC=C + [H] (hydrogen atom)	467.6
C-H	C=[C]C=NCC=C + [H] (hydrogen atom)	443.0
C-H	C=C[C]=NCC=C + [H] (hydrogen atom)	410.5
C-H	C=C[CH]N=CC=C + [H] (hydrogen atom)	309.8
C-H	C=[C]CN=CC=C + [H] (hydrogen atom)	455.0
C-H	[CH]=CCN=CC=C + [H] (hydrogen atom)	465.0